## Electron affinities of radicals (computed, isolated molecules, 298.15 K, from a machine-learned potential, ±0.02 eV)

radical: anion; electron affinity (eV)
CC(C)C1CCC([NH])CC1: CC(C)C1CCC([NH-])CC1; 0.889
CC1CC[C](C#N)CC1: CC1CC[C-](C#N)CC1; 1.292
CC(C)C1CC[C](C=O)CC1: CC(C)C1CC[C-](C=O)CC1; 1.619
CC(C)C1CC[C](S(C)(=O)=O)CC1: CC(C)C1CC[C-](S(C)(=O)=O)CC1; 1.811
[CH2]C(=O)OC1CCC([N+](=O)[O-])CC1: [CH2-]C(=O)OC1CCC([N+](=O)[O-])CC1; 2.078
[CH2]S(=O)(=O)C1CCC(C(C)C)CC1: [CH2-]S(=O)(=O)C1CCC(C(C)C)CC1; 2.242